Geometry and vibrations (calculated, gas phase, Å, at the energy minimum):

**C[SiH2]P(C)C, C3H11PSi**

16
C3H11PSi
C 1.5307 -0.1531 2.0357
H 1.1574 -1.1704 2.1522
H -0.3958 0.3957 -2.3879
H 2.6054 -0.1667 2.2146
H -1.2447 -1.7187 0.8073
H 1.0645 0.4686 2.7992
H 1.6829 1.8730 0.1696
P -1.0654 0.5793 -0.0047
H 1.7739 -0.3585 -0.7022
H -0.7017 2.0734 -1.8982
H -0.6941 -1.7140 -0.8807
C -1.0420 1.0440 -1.7954
Si 1.1453 0.5036 0.3307
H -2.3944 -1.4008 -0.4862
C -1.3660 -1.2405 -0.1640
H -2.0559 0.9852 -2.1900

Frequencies (harmonic, cm-1): 54, 114, 143, 181, 189, 193, 223, 255, 454, 486, 633, 674, 686, 722, 730, 829, 882, 890, 893, 927, 958, 973, 1290, 1315, 1330, 1465, 1468, 1470, 1477, 1480, 1484, 2196, 2228, 3024, 3028, 3038, 3110, 3113, 3122, 3123, 3126, 3128
Zero-point energy: 341.5 kJ/mol
Entropy at 298.15 K (vibrations below 60 cm^-1 counted as 60): 386.9 J/(mol K)
Rotational constants (GHz): 4.603, 1.906, 1.571

**O=C(O)BCCC(=O)O, C4H7BO4**

16
C4H7BO4
H 1.0483 3.2197 2.6280
B 0.4783 1.4046 -0.0814
H -1.1147 0.0464 0.2680
C -0.3641 -2.3622 -0.8141
C 0.3004 2.4292 1.1051
H -0.2047 -0.6010 -1.9794
H 1.2980 -1.1445 -1.2236
C -0.0335 -0.0507 0.0997
C 0.2316 -1.0065 -1.0667
O -0.7299 3.0568 1.2065
H 0.3504 -0.4654 1.0375
H -2.0161 -3.2142 -0.6203
O -1.7148 -2.3185 -0.8172
O 1.3195 2.5578 1.9750
H 0.9030 1.8247 -1.1099
O 0.2485 -3.3762 -0.6071

Frequencies (harmonic, cm-1): 20, 29, 47, 85, 106, 217, 239, 250, 419, 499, 511, 567, 608, 618, 699, 748, 824, 840, 901, 967, 1013, 1040, 1104, 1127, 1181, 1229, 1274, 1314, 1354, 1388, 1400, 1429, 1487, 1764, 1821, 2648, 3000, 3045, 3072, 3138, 3722, 3775
Zero-point energy: 308.1 kJ/mol
Entropy at 298.15 K (vibrations below 60 cm^-1 counted as 60): 425.4 J/(mol K)
Rotational constants (GHz): 4.283, 0.570, 0.539

**FC(F)(F)O[C@@H]1C[N@@]1S, C3H4F3NOS**

13
C3H4F3NOS
F -0.0407 0.7167 -2.2411
C -0.9291 1.2346 -1.3993
H -0.9064 -0.8188 0.1812
H 0.6718 -2.6846 0.5653
O -0.5059 1.2125 -0.1179
C 0.6786 -0.0991 1.5712
H 1.0326 0.8330 1.9866
N 1.2289 -0.4218 0.2482
C -0.1569 -0.0579 0.3597
S 1.6282 -2.0360 -0.1317
F -2.0642 0.5443 -1.5581
F -1.1548 2.4896 -1.7308
H 0.5180 -0.9125 2.2667

Frequencies (harmonic, cm-1): 33, 75, 122, 251, 266, 281, 331, 419, 444, 494, 607, 627, 668, 721, 831, 904, 948, 1002, 1043, 1072, 1128, 1159, 1175, 1210, 1266, 1290, 1315, 1431, 1503, 2593, 3126, 3164, 3231
Zero-point energy: 207.7 kJ/mol
Entropy at 298.15 K (vibrations below 60 cm^-1 counted as 60): 390.3 J/(mol K)
Rotational constants (GHz): 2.901, 0.795, 0.721

**S[C@@H]1CCCCN1, C5H11NS**

18
C5H11NS
H 1.5939 -0.7619 1.5124
H 0.2468 1.8522 -1.3991
H -0.3175 -2.1127 1.4240
H 1.6459 2.1973 1.5554
H -0.6192 -0.3986 -1.9258
H 1.6993 -0.0243 -0.8156
C -0.1025 -1.4497 0.5870
C -1.0527 0.1426 -1.0793
H -1.9569 0.6303 -1.4445
N 0.7698 -0.3792 1.0680
S 2.4183 1.6815 0.5911
H -1.9084 -0.3364 0.8387
H 0.3822 -2.0489 -0.1995
C 1.1762 0.5107 -0.0067
H -2.0315 -1.6408 -0.3424
C -0.0539 1.1883 -0.5895
H -0.5081 1.7980 0.1949
C -1.3819 -0.8484 0.0310

Frequencies (harmonic, cm-1): 141, 221, 242, 290, 332, 356, 450, 467, 541, 722, 798, 839, 856, 899, 918, 935, 973, 1056, 1074, 1090, 1151, 1154, 1172, 1239, 1277, 1295, 1323, 1339, 1365, 1374, 1388, 1408, 1474, 1484, 1489, 1498, 1511, 2697, 2937, 2941, 3022, 3042, 3043, 3083, 3088, 3095, 3104, 3532
Zero-point energy: 417.1 kJ/mol
Entropy at 298.15 K (vibrations below 60 cm^-1 counted as 60): 346.4 J/(mol K)
Rotational constants (GHz): 4.441, 1.454, 1.175